# Computed electron affinities of radicals (gas phase, 298.15 K, ±0.02 eV)

| radical | anion | electron affinity (eV) |
| --- | --- | --- |
| COC(=O)[CH]NC(=O)NCO | COC(=O)[CH-]NC(=O)NCO | 1.912 |
| COC(=O)CNC(=O)[N]CO | COC(=O)CNC(=O)[N-]CO | 2.853 |
| COC(=O)CNC(=O)NC[O] | COC(=O)CNC(=O)NC[O-] | 2.885 |
| COC(=O)C[N]C(=O)NCO | COC(=O)C[N-]C(=O)NCO | 2.958 |